# Conformers of OCCCOC(=S)CCl (computed, isolated molecules, atoms numbered as in the SMILES, hydrogens last, ±0.4 kJ/mol)

conformer  shape                                                                                      relative energy (kJ/mol)
1          H10-O1-C2-C3 61°; O1-C2-C3-C4 -79°; C2-C3-C4-O5 58°; C3-C4-O5-C6 -177°; C4-O5-C6-S7 -3°    0.00
2          H10-O1-C2-C3 -173°; O1-C2-C3-C4 -177°; C2-C3-C4-O5 -63°; C3-C4-O5-C6 177°; C4-O5-C6-S7 3°  5.41
3          H10-O1-C2-C3 179°; O1-C2-C3-C4 -60°; C2-C3-C4-O5 -177°; C3-C4-O5-C6 83°; C4-O5-C6-S7 5°    5.56
4          H10-O1-C2-C3 179°; O1-C2-C3-C4 63°; C2-C3-C4-O5 179°; C3-C4-O5-C6 180°; C4-O5-C6-S7 3°     6.22
5          H10-O1-C2-C3 179°; O1-C2-C3-C4 -61°; C2-C3-C4-O5 -179°; C3-C4-O5-C6 86°; C4-O5-C6-S7 -2°   6.60

18
OCCCOC(=S)CCl conformer 1, 0.00 kJ/mol
O -1.531 -0.811 -1.561
C -1.731 -1.393 -0.289
C -1.648 -0.394 0.859
C -0.238 -0.032 1.259
O 0.418 0.517 0.097
C 1.697 0.846 0.189
S 2.626 0.770 1.521
C 2.203 1.376 -1.126
Cl 1.792 0.288 -2.478
H -0.652 -0.423 -1.583
H -2.729 -1.824 -0.319
H -1.023 -2.212 -0.117
H -2.123 -0.827 1.743
H -2.208 0.503 0.591
H 0.331 -0.906 1.581
H -0.203 0.709 2.056
H 3.280 1.477 -1.090
H 1.737 2.336 -1.334

18
OCCCOC(=S)CCl conformer 2, 5.41 kJ/mol
O -2.206 0.142 2.552
C -1.616 -0.025 1.270
C -0.730 1.177 1.028
C -0.097 1.162 -0.340
O 0.758 0.005 -0.401
C 1.388 -0.252 -1.536
S 1.369 0.654 -2.887
C 2.179 -1.525 -1.409
Cl 1.087 -2.914 -1.166
H -2.681 -0.660 2.775
H -2.386 -0.078 0.493
H -1.026 -0.942 1.226
H -1.330 2.083 1.118
H 0.042 1.219 1.796
H 0.507 2.049 -0.528
H -0.835 1.081 -1.140
H 2.748 -1.702 -2.312
H 2.830 -1.474 -0.539

18
OCCCOC(=S)CCl conformer 3, 5.56 kJ/mol
O -1.853 -1.844 -1.838
C -1.957 -1.488 -0.464
C -1.125 -0.244 -0.248
C 0.326 -0.500 -0.595
O 1.123 0.667 -0.308
C 1.546 0.866 0.929
S 1.368 -0.126 2.212
C 2.260 2.186 1.017
Cl 1.072 3.514 0.922
H -2.367 -2.637 -1.989
H -1.586 -2.297 0.172
H -2.996 -1.289 -0.193
H -1.203 0.055 0.798
H -1.509 0.568 -0.866
H 0.456 -0.666 -1.658
H 0.726 -1.343 -0.032
H 2.777 2.272 1.963
H 2.941 2.306 0.178

18
OCCCOC(=S)CCl conformer 4, 6.22 kJ/mol
O 2.964 0.399 -0.782
C 2.619 0.025 0.544
C 1.174 0.410 0.768
C 0.259 -0.344 -0.167
O -1.083 0.075 0.134
C -2.073 -0.456 -0.566
S -1.948 -1.608 -1.709
C -3.388 0.137 -0.141
Cl -3.459 1.869 -0.563
H 3.883 0.175 -0.935
H 3.253 0.539 1.270
H 2.746 -1.053 0.685
H 1.057 1.482 0.608
H 0.901 0.192 1.802
H 0.327 -1.424 -0.025
H 0.468 -0.124 -1.211
H -4.201 -0.362 -0.650
H -3.498 0.067 0.938